Isomers (computed, gas phase, 298.15 K):

C9H17NO2 (±0.9 kJ/mol)

isomer	relative enthalpy (kJ/mol)
COC[C@@H]1CC[C@H](C(N)=O)CC1	5
COC[C@@H]1CC[C@@H](C(N)=O)CC1	0

C8H5ClOS (±2 kJ/mol)

isomer	relative enthalpy (kJ/mol)
Clc1ccc(-c2ccco2)s1	58
Sc1cc2ccc(Cl)cc2o1	0